## Tautomeric equilibria, calculated (gas phase, 298.15 K, ±1.7 kJ/mol)

tautomer A,tautomer B,ΔH (A to B) (kJ/mol),ΔG (A to B) (kJ/mol),B at equilibrium (%)
CP(C)C1=C(O)NC1S,CP(C)C1C(=O)NC1S,-109,-109,>99
CP(C)C1C(O)=NC1S,CP(C)C1C(=O)NC1S,-68,-69,>99
N=C(CO)C(O)NCS,NC(CO)C(=O)NCS,-100,-97,>99
NC(CO)=C(O)NCS,NC(CO)C(=O)NCS,-114,-109,>99
NC(=CO)C(O)NCS,NC(CO)C(=O)NCS,-105,-104,>99
NC(CO)C(O)=NCS,NC(CO)C(=O)NCS,-54,-56,>99
C#CCCC=O,C#CCC=CO,40,42,<1